Electron affinities of radicals (computed, gas phase, 298.15 K, from a machine-learned potential, ±0.5 kcal/mol)

| radical | anion | electron affinity (kcal/mol) |
| --- | --- | --- |
| [CH2]C(=O)CC(=O)NCOC(C)=O | [CH2-]C(=O)CC(=O)NCOC(C)=O | 61.0 |
| CC(=O)CC(=O)[N]COC(C)=O | CC(=O)CC(=O)[N-]COC(C)=O | 79.1 |
| [CH2]C(=O)OCNC(=O)CC(C)=O | [CH2-]C(=O)OCNC(=O)CC(C)=O | 56.6 |
| COP([O])(=O)OCc1ccc(N)cc1 | COP(=O)([O-])OCc1ccc(N)cc1 | 99.4 |
| COP(=O)(O)OCc1ccc([NH])cc1 | COP(=O)(O)OCc1ccc([NH-])cc1 | 52.0 |
| C[C](CCCO)C(N)=O | C[C-](CCCO)C(N)=O | 39.5 |
| CC(CCCO)C([NH])=O | CC(CCCO)C([NH-])=O | 77.4 |
| C=CN1CCC([N]C(C)=O)CC1=O | C=CN1CCC([N-]C(C)=O)CC1=O | 73.1 |
| [CH2]C(=O)NC1CCN(C=C)C(=O)C1 | C=CN1CCC(NC([CH2-])=O)CC1=O | 44.1 |
| C=CN1CCC(NC(C)=O)[CH]C1=O | C=CN1CCC(NC(C)=O)[CH-]C1=O | 52.1 |
| [CH2]S(=O)(=O)OC[N+](=O)[O-] | [CH2-]S(=O)(=O)OC[N+](=O)[O-] | 68.8 |